# Geometry (computed, isolated molecules, Å, at the energy minimum)

26
C10H14O2
C -0.736 -2.064 -0.542
C -0.130 -1.864 -1.949
H -1.346 0.161 2.593
C -2.093 0.742 -0.750
H -1.814 -2.214 -0.566
H -1.357 1.264 -1.363
C 0.902 -0.794 -1.735
H -2.618 1.288 1.860
H -2.513 -0.055 -1.366
H 0.010 -1.125 1.285
C 0.779 -0.259 -0.524
H 3.349 2.499 0.664
O 2.194 -0.160 1.746
C -1.454 0.185 0.488
H -0.293 -2.946 -0.082
H 0.297 -2.786 -2.343
H 1.827 2.910 1.441
H -2.892 1.436 -0.499
C 2.096 0.834 1.081
H 3.124 2.142 2.394
H -0.879 -1.527 -2.671
O 1.470 0.873 -0.126
C 2.639 2.186 1.426
H 1.610 -0.466 -2.480
C -1.826 0.566 1.713
C -0.347 -0.825 0.302

Structure: C=C(C)[C@H]1CCC=C1OC(C)=O

27
C11H14ClN
H 2.775 1.476 0.118
C 0.564 -0.601 1.599
C 3.302 -0.152 1.415
C -2.938 -0.721 -1.097
H -1.884 1.764 -0.521
C 1.443 -1.422 2.297
H -0.877 -1.104 -0.680
H -1.763 0.678 0.851
Cl 3.909 -2.214 3.051
H -1.083 -0.797 -3.127
C 2.415 0.661 0.728
H -3.070 -1.578 -1.756
C 0.113 1.349 0.063
H 4.367 0.008 1.349
H -1.574 0.880 -2.887
H -3.289 -1.000 -0.103
H 0.060 0.368 -2.459
C -1.321 0.919 -0.118
C 2.806 -1.191 2.196
C 1.034 0.450 0.809
H -0.495 -0.790 1.686
H 1.077 -2.232 2.909
H -3.575 0.086 -1.465
C -1.481 -0.279 -1.065
N 0.598 2.431 -0.418
H -0.126 2.948 -0.912
C -0.985 0.062 -2.464

Structure: CC(C)CC(=N)c1ccc(Cl)cc1

32
C11H19NO
H 1.142 1.578 -2.366
H -3.326 2.375 1.945
H 3.390 0.987 -3.315
O 0.439 1.426 0.445
H -1.462 0.185 3.271
C -0.431 -1.784 1.806
H -2.153 1.611 -0.130
C 3.139 -0.776 -2.040
H 2.745 -1.784 -2.177
H 2.137 -1.129 0.694
H -1.076 1.494 2.145
H -3.554 0.503 -0.514
H 0.903 -1.519 -0.487
C -1.391 0.456 2.215
N -0.339 -0.352 1.614
C 1.453 -0.687 -0.036
C 0.476 0.226 0.685
H -0.799 -1.972 2.814
C 2.706 0.148 -3.200
H 2.776 0.878 -0.665
C 2.224 0.048 -1.106
H -4.721 1.261 1.585
H 0.621 -0.105 -2.579
H 0.543 -2.254 1.714
H 2.536 -0.306 -4.174
C 1.472 0.543 -2.359
H -3.183 -0.692 1.644
C -2.724 0.283 1.538
H -1.116 -2.257 1.098
H 4.198 -0.839 -1.797
C -3.663 1.454 1.493
C -2.963 1.000 0.240

Structure: CN(CC1CC1)C(=O)CC1CCC1

35
C15H18N2
H 0.691 -1.525 3.104
H -1.494 2.493 1.380
C -0.528 -2.585 0.788
H -0.914 2.103 -1.555
C 0.876 2.812 -0.581
C 1.048 -1.658 -0.963
N 2.297 1.007 0.742
N 1.978 0.031 1.629
C 0.653 0.103 1.774
H 1.878 -2.039 -0.383
H -2.326 -1.482 -0.911
C -1.100 -1.716 1.916
H -1.168 3.635 -0.723
H -1.586 -2.366 2.646
H 0.389 -3.065 1.136
H -0.553 -0.339 3.467
H -1.242 -3.384 0.576
C 1.289 -0.961 -2.143
H 3.256 1.123 0.475
C -0.251 -1.844 -0.496
H -1.908 -0.254 -3.004
H 2.305 -0.824 -2.487
C -0.057 -0.872 2.653
C -0.671 2.669 -0.657
C -1.308 -1.333 -1.251
H -1.880 -1.066 1.511
C 0.127 1.134 0.965
C -1.135 1.844 0.578
H 1.176 3.766 -0.143
H -1.951 1.171 0.312
C -1.075 -0.638 -2.431
H 1.337 2.737 -1.566
C 1.205 1.674 0.324
H 0.413 0.093 -3.800
C 0.229 -0.445 -2.880

Structure: c1ccc(CCCc2n[nH]c3c2CCC3)cc1

16
C5H6N2O3
O 2.095 0.038 -0.475
N 1.481 0.026 -2.646
O -1.775 1.246 2.915
H -1.826 -1.130 -0.008
N -1.845 0.693 1.832
H 2.320 0.521 -2.889
C -0.609 0.099 1.255
O -2.868 0.597 1.165
H 0.493 0.839 2.862
H 0.730 0.005 -3.309
C -0.076 -0.812 -1.053
H 1.441 -0.126 1.562
C -0.854 -0.659 0.029
C 0.519 0.278 1.942
H -0.479 -1.413 -1.859
C 1.254 -0.203 -1.322

Structure: C=C(/C=C\C(N)=O)[N+](=O)[O-]

20
C6H10BClO2
H 1.315 0.795 -1.562
C 0.787 0.444 -0.671
C 0.964 -1.041 -0.526
C -0.015 -1.868 -0.147
H 1.653 -0.333 1.670
B 1.393 1.235 0.571
O 1.789 0.617 1.718
H -1.173 0.426 1.206
C -1.533 0.102 0.225
H -2.572 0.416 0.140
H -2.058 -1.775 -0.700
C -0.687 0.814 -0.818
C -1.421 -1.416 0.113
H 1.841 2.977 1.290
H -0.816 1.891 -0.757
Cl -1.288 0.381 -2.465
H 1.948 -1.445 -0.729
H -1.801 -1.879 1.026
H 0.189 -2.929 -0.072
O 1.485 2.589 0.487

Structure: OB(O)[C@H]1C=CCC[C@@H]1Cl